# Calculated molecules in contact (gas phase, best geometry found, against the relaxed molecules far apart, ±0.4 kJ/mol)

pair: energy gained on contact (kJ/mol)
- CC(=O)CCS with CC(N)=O: 28